Reaction thermochemistry (computed, isolated molecules, 298.15 K, ±0.6 kcal/mol)

reaction: type; heat of reaction (kcal/mol); ΔG (kcal/mol); log10 K
CP(C)NC(N)=S + chlorine (ClCl) = CP(CCl)NC(N)=S + hydrogen chloride (Cl): chlorination of a saturated carbon; -26.2; -25.4; 18.6
NCc1ccc(S)nc1 + nitric acid (O[N+](=O)[O-]) = NCc1ccc(S)nc1[N+](=O)[O-] + water (O): nitration of the aromatic ring with nitric acid; -27.5; -25.8; 18.9
NCc1ccc(S)nc1 + chlorine (ClCl) = NCc1cnc(S)cc1Cl + hydrogen chloride (Cl): chlorination of the aromatic ring; -29.6; -28.7; 21.1
NCc1ccc(S)nc1 + methane (C) = methylamine (CN) + Cc1ccc(S)nc1: exchange of groups with methane; 4.2; 1.9; -1.4
NCc1ccc(S)nc1 + chlorine (ClCl) = NC(Cl)c1ccc(S)nc1 + hydrogen chloride (Cl): chlorination of a saturated carbon; -33.6; -32.6; 23.9
NCc1ccc(S)nc1 + nitric acid (O[N+](=O)[O-]) = NCc1cnc(S)cc1[N+](=O)[O-] + water (O): nitration of the aromatic ring with nitric acid; -26.2; -24.3; 17.8
NCc1ccc(S)nc1 + chlorine (ClCl) = NCc1cnc(S)c(Cl)c1 + hydrogen chloride (Cl): chlorination of the aromatic ring; -28.6; -27.8; 20.4
CCCC=NCC + chlorine (ClCl) = CCN=CCC(C)Cl + hydrogen chloride (Cl): chlorination of a saturated carbon; -31.7; -30.8; 22.6
CCCC=NCC + methane (C) = CC=NCC + propane (CCC): exchange of groups with methane; 2.3; 0.9; -0.6
CCCC=NCC + hydrogen ([H][H]) = CCCCNCC: hydrogenation of the C=N bond; -19.3; -10.7; 7.8
CCCC=NCC + chlorine (ClCl) = CCN=CC(Cl)CC + hydrogen chloride (Cl): chlorination of a saturated carbon; -29.8; -28.8; 21.1
CCC(N)CS + methane (C) = propane (CCC) + NCCS: exchange of groups with methane; 5.7; 4.0; -2.9
CCC(N)CS + chlorine (ClCl) = NC(CS)CCCl + hydrogen chloride (Cl): chlorination of a saturated carbon; -28.9; -28.5; 20.9
CCC(N)CS + methane (C) = CCC(C)N + methanethiol (CS): exchange of groups with methane; 4.3; 2.2; -1.6
CCC(N)CS + chlorine (ClCl) = CCC(N)C(S)Cl + hydrogen chloride (Cl): chlorination of a saturated carbon; -29.4; -28.4; 20.8